**Geometry, computed (gas phase, Å, at the energy minimum)**

22
C7H13OP
H -1.769 -0.689 -1.377
H -0.698 -0.260 3.647
C -1.128 1.044 1.923
H 0.382 -2.036 -0.833
P -2.030 -0.213 0.952
H 1.399 -1.258 0.402
C 0.967 -1.147 -0.589
H 2.739 -0.163 -1.409
H -1.180 -1.281 1.317
O 0.284 0.903 2.166
H 0.126 -0.407 -2.994
H -1.429 2.070 1.729
H 1.029 1.100 -2.739
C -1.354 0.096 -0.739
C 1.897 -0.758 -1.760
C -0.616 0.750 3.263
H 0.569 0.957 -0.296
C 0.764 0.141 -2.300
H -1.800 1.034 -1.084
H -0.575 1.538 4.003
H 2.267 -1.553 -2.403
C 0.153 0.134 -0.878

Structure: C1CC(C[P@H][C@H]2CO2)C1

20
C6H11O2P
H 3.864 0.085 -1.692
H -0.540 0.933 -1.690
H -1.549 -1.657 0.197
H -2.771 -0.520 -0.367
O 1.871 -0.187 -1.567
C -1.324 0.339 0.967
H -1.517 2.365 1.653
H 3.308 -0.509 -0.102
P -0.775 -0.456 -1.703
C -1.714 -0.625 -0.114
H -0.119 -1.027 2.031
H 3.373 -1.621 -1.480
C 3.192 -0.593 -1.179
O 1.069 -1.856 -0.291
C -1.891 1.723 0.858
C 0.885 -0.931 -1.041
H -1.638 2.182 -0.099
H -0.229 0.685 2.732
H -2.980 1.695 0.920
C -0.515 -0.024 1.966

Structure: C=C(C)C[P@H]C(=O)OC

15
C4H9OP
H -0.065 1.369 1.529
O -0.763 2.000 1.302
H -1.037 -1.735 0.227
P -1.672 1.480 0.048
C -0.385 0.668 -1.019
C 0.473 -0.280 -0.242
C -0.009 -1.696 -0.137
H 2.186 -0.540 0.966
H 0.618 -2.279 0.533
C 1.590 0.137 0.371
H -0.919 0.162 -1.826
H 0.002 -2.168 -1.120
H 1.948 1.151 0.254
H 0.204 1.474 -1.456
H -2.173 0.255 0.570

Structure: C=C(C)C[P@H]O

15
C4H9PS
H -2.145 0.223 0.733
S -2.854 -0.532 -0.123
H 0.254 2.226 1.062
H 0.882 -0.905 -1.654
C 0.451 0.440 -0.041
H 1.640 0.427 1.747
P -1.270 -1.651 -0.929
H 2.375 -0.400 0.368
H -0.732 2.128 -0.501
C 1.435 -0.208 0.888
H 1.068 -1.169 1.250
C 0.033 -0.358 -1.236
H -0.728 -2.165 0.270
C -0.041 1.662 0.188
H -0.368 0.282 -2.022

Structure: C=C(C)C[P@H]S